Calculated tautomers (gas phase, 298.15 K, ±1.6 kJ/mol)

tautomer A: tautomer B | ΔH (A to B) (kJ/mol) | ΔG (A to B) (kJ/mol)
O=C1CSC(C(=O)O)=N1: O=C(O)c1nc(O)cs1 | -13 | -11
O=Cc1csc(=S)[nH]1: O=Cc1csc(S)n1 | 16 | 13
O=CC1=NC(=S)CS1: O=Cc1nc(S)cs1 | -53 | -54
O=[N+]([O-])C1=CSC(=Cc2ccccc2)N1: O=[N+]([O-])c1csc(Cc2ccccc2)n1 | -69 | -69